# Calculated heats of reaction (gas phase, 298.15 K, from a machine-learned potential, ±0.5 kcal/mol)

reaction	ΔH (kcal/mol)
C=O + CCSCCN → NCCSCC=O + C	-10.0
NCCSCC(=O)O + O → NCCSCC=O + OO	87.3